## Conformers of COOC(=O)Cc1ccc(C(F)(F)F)cc1, calculated (isolated molecules, atoms numbered as in the SMILES, hydrogens last, machine-learned potential, ±0.4 kJ/mol)

conformer	shape	ΔE (kJ/mol)
1	C1-O2-O3-C4 -89°; O2-O3-C4-O5 1°; O3-C4-C6-C7 -95°; C4-C6-C7-C8 -69°; C9-C10-C11-F12 -153°	0.0
2	C1-O2-O3-C4 -88°; O2-O3-C4-O5 2°; O3-C4-C6-C7 -91°; C4-C6-C7-C8 -71°; C9-C10-C11-F12 153°	0.0
3	C1-O2-O3-C4 -89°; O2-O3-C4-O5 2°; O3-C4-C6-C7 -96°; C4-C6-C7-C8 112°; C9-C10-C11-F12 -39°	0.0
4	C1-O2-O3-C4 -90°; O2-O3-C4-O5 3°; O3-C4-C6-C7 -106°; C4-C6-C7-C8 -63°; C9-C10-C11-F12 22°	0.2
5	C1-O2-O3-C4 91°; O2-O3-C4-O5 -7°; O3-C4-C6-C7 -101°; C4-C6-C7-C8 109°; C9-C10-C11-F12 32°	1.6